Bond lengths and angles (calculated, isolated molecules, atoms numbered as in the SMILES, hydrogens last):

**C[C@@H]1C[C@@H]1/C=C\c1ccc([N+](=O)[O-])cc1**

bond	length (Å)
C1-C2	1.505
C2-C3	1.496
C3-C4	1.510
C4-C5	1.473
C5=C6	1.343
C6-C7	1.469
C7:C8	1.400
C8:C9	1.386
C9:C10	1.386
C10-N11	1.466
N11=O12	1.223
N11-O13	1.223
C10:C14	1.386
C14:C15	1.387
C4-C2	1.520
C15:C7	1.401

angle	value (degrees)
C1-C2-C3	120.7
C1-C2-C4	120.8
C3-C2-C4	60.1
C2-C3-C4	60.7
C3-C4-C5	119.2
C3-C4-C2	59.2
C5-C4-C2	120.7
C4-C5-C6	126.7
C5-C6-C7	127.0
C6-C7-C8	119.1
C6-C7-C15	122.4
C8-C7-C15	118.5
C7-C8-C9	121.3
C8-C9-C10	118.4

**C[C@@H]1C[C@H]1/C=C\c1ccc([N+](=O)[O-])cc1**

bond	length (Å)
C1-C2	1.504
C2-C3	1.494
C3-C4	1.512
C4-C5	1.470
C5=C6	1.342
C6-C7	1.469
C7:C8	1.400
C8:C9	1.386
C9:C10	1.387
C10-N11	1.466
N11=O12	1.223
N11-O13	1.223
C10:C14	1.386
C14:C15	1.387
C4-C2	1.515
C15:C7	1.400

angle	value (degrees)
C1-C2-C3	120.0
C1-C2-C4	119.0
C3-C2-C4	60.3
C2-C3-C4	60.5
C3-C4-C5	118.5
C3-C4-C2	59.2
C5-C4-C2	119.5
C4-C5-C6	127.4
C5-C6-C7	126.9
C6-C7-C8	119.3
C6-C7-C15	122.2
C8-C7-C15	118.5
C7-C8-C9	121.3
C8-C9-C10	118.4

**C/C=C/[C@@H]1C[C@@H]1Br**

bond	length (Å)
C1-C2	1.494
C2=C3	1.332
C3-C4	1.481
C4-C5	1.507
C5-C6	1.494
C6-Br7	1.909
C6-C4	1.504

angle	value (degrees)
C1-C2-C3	124.3
C2-C3-C4	124.9
C3-C4-C5	121.4
C3-C4-C6	121.5
C5-C4-C6	59.5
C4-C5-C6	60.2
C5-C6-Br7	119.5
C5-C6-C4	60.4
Br7-C6-C4	120.3

**C/C=C/[C@@H]1C[C@H]1Br**

bond	length (Å)
C1-C2	1.495
C2=C3	1.333
C3-C4	1.481
C4-C5	1.508
C5-C6	1.493
C6-Br7	1.910
C6-C4	1.500

angle	value (degrees)
C1-C2-C3	124.2
C2-C3-C4	125.3
C3-C4-C5	122.1
C3-C4-C6	119.0
C5-C4-C6	59.5
C4-C5-C6	60.0
C5-C6-Br7	119.3
C5-C6-C4	60.5
Br7-C6-C4	119.6

**C/C=C/[C@@H]1C[C@@H]1Cl**

bond	length (Å)
C1-C2	1.494
C2=C3	1.332
C3-C4	1.481
C4-C5	1.507
C5-C6	1.495
C6-Cl7	1.752
C6-C4	1.505

angle	value (degrees)
C1-C2-C3	124.3
C2-C3-C4	125.0
C3-C4-C5	121.6
C3-C4-C6	121.1
C5-C4-C6	59.5
C4-C5-C6	60.2
C5-C6-Cl7	119.0
C5-C6-C4	60.3
Cl7-C6-C4	119.7

**C/C=C/[C@@H]1C[C@H]1Cl**

bond	length (Å)
C1-C2	1.495
C2=C3	1.334
C3-C4	1.481
C4-C5	1.508
C5-C6	1.494
C6-Cl7	1.754
C6-C4	1.501

angle	value (degrees)
C1-C2-C3	124.3
C2-C3-C4	125.2
C3-C4-C5	122.0
C3-C4-C6	119.2
C5-C4-C6	59.5
C4-C5-C6	60.0
C5-C6-Cl7	119.0
C5-C6-C4	60.5
Cl7-C6-C4	119.4